Isomers of C7H10F3NO2, calculated (isolated molecules, 298.15 K, machine-learned potential, ±0.6 kcal/mol):

| isomer | ΔH relative to the lowest isomer listed (kcal/mol) |
| --- | --- |
| O=N[C@H](COC(F)(F)F)C1CCC1 | 63.4 |
| O=N[C@H](CC1CCC1)OC(F)(F)F | 62.7 |
| C=CCCN(C=O)COC(F)(F)F | 5.8 |
| C=C(C)CN(C=O)COC(F)(F)F | 1.8 |
| O=C(NCC1CC1)OCC(F)(F)F | 0.0 |